# Calculated electron affinities of radicals (isolated molecules, 298.15 K, ±0.02 eV)

radical: anion, electron affinity (eV)
C#Cc1ccc([O])o1: C#Cc1ccc([O-])o1, 2.109
[C]#Cc1ccc(O)o1: [C-]#Cc1ccc(O)o1, 2.845